# Acidities (computed, isolated molecules, 298.15 K, machine-learned potential, ±0.5 kcal/mol)

## C=CCNC(=O)C(N)c1ccc([N+](=O)[O-])cc1

ion formed,atom,deprotonation enthalpy (kcal/mol)
C=CCNC(=O)[C-](N)c1ccc([N+](=O)[O-])cc1,C,338.6
C=CC[N-]C(=O)C(N)c1ccc([N+](=O)[O-])cc1,N,342.5
C=CCNC(=O)C([NH-])c1ccc([N+](=O)[O-])cc1,N,362.1

## O=C(CCO)Nc1cccc(CO)c1

ion formed,atom,deprotonation enthalpy (kcal/mol)
O=C(CCO)[N-]c1cccc(CO)c1,N,338.0
O=C([CH-]CO)Nc1cccc(CO)c1,C,357.6
O=C(CCO)Nc1cccc(C[O-])c1,O,362.0

## C1CCCNCC1

ion formed,atom,deprotonation enthalpy (kcal/mol)
C1CCC[N-]CC1,N,390.3

## FC(F)(F)c1ccc(C2NC2c2ccco2)cc1

ion formed,atom,deprotonation enthalpy (kcal/mol)
FC(F)(F)c1ccc(C2[N-]C2c2ccco2)cc1,N,365.9

## CN(C)CSCS

ion formed,atom,deprotonation enthalpy (kcal/mol)
CN(C)CSC[S-],S,343.1

## NCCC=CCl

ion formed,atom,deprotonation enthalpy (kcal/mol)
[NH-]CCC=CCl,N,390.0